Bond lengths and angles of FC(F)(F)Oc1cccc2n[nH]nc12 (calculated, isolated molecules, atoms numbered as in the SMILES, hydrogens last)

bond,length (Å)
F1-C2,1.335
C2-F3,1.318
C2-F4,1.330
C2-O5,1.351
O5-C6,1.390
C6:C7,1.365
C7:C8,1.425
C8:C9,1.369
C9:C10,1.412
C10:N11,1.350
N11:N12,1.318
N12:N13,1.319
N13:C14,1.346
C14:C6,1.411
C14:C10,1.414
C7-H15,1.080
C8-H16,1.080
C9-H17,1.079
N12-H18,1.006

angle,value (degrees)
F1-C2-F3,108.4
F1-C2-F4,107.0
F1-C2-O5,112.1
F3-C2-F4,109.0
F3-C2-O5,107.6
F4-C2-O5,112.5
C2-O5-C6,116.0
O5-C6-C7,121.6
O5-C6-C14,119.8
C7-C6-C14,118.5
C6-C7-C8,121.0
C7-C8-C9,122.2
C8-C9-C10,116.8
C9-C10-N11,130.2